Bond lengths and angles (calculated, isolated molecules, atoms numbered as in the SMILES, hydrogens last)

NC(=O)c1ccc([SiH3])cc1:

{"bond": "N1-C2", "length_angstrom": 1.366}
{"bond": "C2=O3", "length_angstrom": 1.216}
{"bond": "C2-C4", "length_angstrom": 1.497}
{"bond": "C4:C5", "length_angstrom": 1.393}
{"bond": "C5:C6", "length_angstrom": 1.388}
{"bond": "C6:C7", "length_angstrom": 1.401}
{"bond": "C7-Si8", "length_angstrom": 1.865}
{"bond": "C7:C9", "length_angstrom": 1.399}
{"bond": "C9:C10", "length_angstrom": 1.390}
{"bond": "C10:C4", "length_angstrom": 1.394}
{"bond": "N1-H11", "length_angstrom": 1.004}
{"bond": "N1-H12", "length_angstrom": 1.002}
{"bond": "C5-H13", "length_angstrom": 1.080}
{"bond": "C6-H14", "length_angstrom": 1.083}
{"bond": "Si8-H15", "length_angstrom": 1.476}
{"bond": "Si8-H16", "length_angstrom": 1.475}
{"bond": "Si8-H17", "length_angstrom": 1.477}
{"bond": "C9-H18", "length_angstrom": 1.083}
{"bond": "C10-H19", "length_angstrom": 1.082}

{"angle": "N1-C2-O3", "value_degrees": 122.1}
{"angle": "N1-C2-C4", "value_degrees": 116.0}
{"angle": "O3-C2-C4", "value_degrees": 121.8}
{"angle": "C2-C4-C5", "value_degrees": 117.6}
{"angle": "C2-C4-C10", "value_degrees": 123.0}
{"angle": "C5-C4-C10", "value_degrees": 119.5}
{"angle": "C4-C5-C6", "value_degrees": 120.1}
{"angle": "C5-C6-C7", "value_degrees": 121.2}
{"angle": "C6-C7-Si8", "value_degrees": 121.0}
{"angle": "C6-C7-C9", "value_degrees": 118.0}
{"angle": "Si8-C7-C9", "value_degrees": 121.0}
{"angle": "C7-C9-C10", "value_degrees": 121.1}
{"angle": "C9-C10-C4", "value_degrees": 120.1}

NCc1ccc(-c2ccco2)cc1:

{"bond": "N1-C2", "length_angstrom": 1.462}
{"bond": "C2-C3", "length_angstrom": 1.506}
{"bond": "C3:C4", "length_angstrom": 1.397}
{"bond": "C4:C5", "length_angstrom": 1.385}
{"bond": "C5:C6", "length_angstrom": 1.399}
{"bond": "C6-C7", "length_angstrom": 1.456}
{"bond": "C7:C8", "length_angstrom": 1.363}
{"bond": "C8:C9", "length_angstrom": 1.429}
{"bond": "C9:C10", "length_angstrom": 1.355}
{"bond": "C10:O11", "length_angstrom": 1.359}
{"bond": "C6:C12", "length_angstrom": 1.395}
{"bond": "C12:C13", "length_angstrom": 1.390}
{"bond": "C13:C3", "length_angstrom": 1.391}
{"bond": "O11:C7", "length_angstrom": 1.364}
{"bond": "N1-H14", "length_angstrom": 1.011}
{"bond": "N1-H15", "length_angstrom": 1.012}
{"bond": "C2-H16", "length_angstrom": 1.092}
{"bond": "C2-H17", "length_angstrom": 1.095}
{"bond": "C4-H18", "length_angstrom": 1.081}
{"bond": "C5-H19", "length_angstrom": 1.081}
{"bond": "C8-H20", "length_angstrom": 1.075}
{"bond": "C9-H21", "length_angstrom": 1.075}
{"bond": "C10-H22", "length_angstrom": 1.074}
{"bond": "C12-H23", "length_angstrom": 1.080}
{"bond": "C13-H24", "length_angstrom": 1.083}

{"angle": "N1-C2-C3", "value_degrees": 111.0}
{"angle": "C2-C3-C4", "value_degrees": 120.8}
{"angle": "C2-C3-C13", "value_degrees": 120.8}
{"angle": "C4-C3-C13", "value_degrees": 118.5}
{"angle": "C3-C4-C5", "value_degrees": 120.7}
{"angle": "C4-C5-C6", "value_degrees": 120.8}
{"angle": "C5-C6-C7", "value_degrees": 120.3}
{"angle": "C5-C6-C12", "value_degrees": 118.7}
{"angle": "C7-C6-C12", "value_degrees": 121.0}
{"angle": "C6-C7-C8", "value_degrees": 133.3}
{"angle": "C6-C7-O11", "value_degrees": 117.1}
{"angle": "C8-C7-O11", "value_degrees": 109.7}
{"angle": "C7-C8-C9", "value_degrees": 106.6}
{"angle": "C8-C9-C10", "value_degrees": 106.0}

NCc1ccc(B(O)O)cc1:

{"bond": "N1-C2", "length_angstrom": 1.461}
{"bond": "C2-C3", "length_angstrom": 1.507}
{"bond": "C3:C4", "length_angstrom": 1.393}
{"bond": "C4:C5", "length_angstrom": 1.389}
{"bond": "C5:C6", "length_angstrom": 1.399}
{"bond": "C6-B7", "length_angstrom": 1.562}
{"bond": "B7-O8", "length_angstrom": 1.362}
{"bond": "B7-O9", "length_angstrom": 1.368}
{"bond": "C6:C10", "length_angstrom": 1.400}
{"bond": "C10:C11", "length_angstrom": 1.389}
{"bond": "C11:C3", "length_angstrom": 1.395}
{"bond": "N1-H12", "length_angstrom": 1.012}
{"bond": "N1-H13", "length_angstrom": 1.011}
{"bond": "C2-H14", "length_angstrom": 1.095}
{"bond": "C2-H15", "length_angstrom": 1.092}
{"bond": "C4-H16", "length_angstrom": 1.083}
{"bond": "C5-H17", "length_angstrom": 1.081}
{"bond": "O8-H18", "length_angstrom": 0.959}
{"bond": "O9-H19", "length_angstrom": 0.957}
{"bond": "C10-H20", "length_angstrom": 1.085}
{"bond": "C11-H21", "length_angstrom": 1.081}

{"angle": "N1-C2-C3", "value_degrees": 111.3}
{"angle": "C2-C3-C4", "value_degrees": 120.4}
{"angle": "C2-C3-C11", "value_degrees": 120.8}
{"angle": "C4-C3-C11", "value_degrees": 118.8}
{"angle": "C3-C4-C5", "value_degrees": 120.8}
{"angle": "C4-C5-C6", "value_degrees": 121.1}
{"angle": "C5-C6-B7", "value_degrees": 120.0}
{"angle": "C5-C6-C10", "value_degrees": 117.5}
{"angle": "B7-C6-C10", "value_degrees": 122.6}
{"angle": "C6-B7-O8", "value_degrees": 118.5}
{"angle": "C6-B7-O9", "value_degrees": 124.0}
{"angle": "O8-B7-O9", "value_degrees": 117.5}
{"angle": "C6-C10-C11", "value_degrees": 121.7}
{"angle": "C10-C11-C3", "value_degrees": 120.1}

NCc1ccc(C=O)cc1:

{"bond": "N1-C2", "length_angstrom": 1.459}
{"bond": "C2-C3", "length_angstrom": 1.508}
{"bond": "C3:C4", "length_angstrom": 1.393}
{"bond": "C4:C5", "length_angstrom": 1.389}
{"bond": "C5:C6", "length_angstrom": 1.392}
{"bond": "C6-C7", "length_angstrom": 1.475}
{"bond": "C7=O8", "length_angstrom": 1.210}
{"bond": "C6:C9", "length_angstrom": 1.395}
{"bond": "C9:C10", "length_angstrom": 1.385}
{"bond": "C10:C3", "length_angstrom": 1.398}
{"bond": "N1-H11", "length_angstrom": 1.012}
{"bond": "N1-H12", "length_angstrom": 1.010}
{"bond": "C2-H13", "length_angstrom": 1.092}
{"bond": "C2-H14", "length_angstrom": 1.095}
{"bond": "C4-H15", "length_angstrom": 1.080}
{"bond": "C5-H16", "length_angstrom": 1.083}
{"bond": "C7-H17", "length_angstrom": 1.105}
{"bond": "C9-H18", "length_angstrom": 1.081}
{"bond": "C10-H19", "length_angstrom": 1.083}

{"angle": "N1-C2-C3", "value_degrees": 111.7}
{"angle": "C2-C3-C4", "value_degrees": 120.9}
{"angle": "C2-C3-C10", "value_degrees": 119.9}
{"angle": "C4-C3-C10", "value_degrees": 119.2}
{"angle": "C3-C4-C5", "value_degrees": 120.0}
{"angle": "C4-C5-C6", "value_degrees": 120.4}
{"angle": "C5-C6-C7", "value_degrees": 119.5}
{"angle": "C5-C6-C9", "value_degrees": 119.8}
{"angle": "C7-C6-C9", "value_degrees": 120.8}
{"angle": "C6-C7-O8", "value_degrees": 124.6}
{"angle": "C6-C9-C10", "value_degrees": 119.7}
{"angle": "C9-C10-C3", "value_degrees": 120.8}

NCc1ccc(CC(=O)O)cc1:

{"bond": "N1-C2", "length_angstrom": 1.461}
{"bond": "C2-C3", "length_angstrom": 1.507}
{"bond": "C3:C4", "length_angstrom": 1.391}
{"bond": "C4:C5", "length_angstrom": 1.392}
{"bond": "C5:C6", "length_angstrom": 1.390}
{"bond": "C6-C7", "length_angstrom": 1.511}
{"bond": "C7-C8", "length_angstrom": 1.506}
{"bond": "C8=O9", "length_angstrom": 1.203}
{"bond": "C8-O10", "length_angstrom": 1.349}
{"bond": "C6:C11", "length_angstrom": 1.396}
{"bond": "C11:C12", "length_angstrom": 1.388}
{"bond": "C12:C3", "length_angstrom": 1.396}
{"bond": "N1-H13", "length_angstrom": 1.012}
{"bond": "N1-H14", "length_angstrom": 1.011}
{"bond": "C2-H15", "length_angstrom": 1.096}
{"bond": "C2-H16", "length_angstrom": 1.092}
{"bond": "C4-H17", "length_angstrom": 1.083}
{"bond": "C5-H18", "length_angstrom": 1.082}
{"bond": "C7-H19", "length_angstrom": 1.087}
{"bond": "C7-H20", "length_angstrom": 1.088}
{"bond": "O10-H21", "length_angstrom": 0.965}
{"bond": "C11-H22", "length_angstrom": 1.083}
{"bond": "C12-H23", "length_angstrom": 1.081}

{"angle": "N1-C2-C3", "value_degrees": 111.0}
{"angle": "C2-C3-C4", "value_degrees": 120.6}
{"angle": "C2-C3-C12", "value_degrees": 120.7}
{"angle": "C4-C3-C12", "value_degrees": 118.7}
{"angle": "C3-C4-C5", "value_degrees": 120.8}
{"angle": "C4-C5-C6", "value_degrees": 120.4}
{"angle": "C5-C6-C7", "value_degrees": 121.0}
{"angle": "C5-C6-C11", "value_degrees": 118.9}
{"angle": "C7-C6-C11", "value_degrees": 120.1}
{"angle": "C6-C7-C8", "value_degrees": 110.0}
{"angle": "C7-C8-O9", "value_degrees": 125.5}
{"angle": "C7-C8-O10", "value_degrees": 111.8}
{"angle": "O9-C8-O10", "value_degrees": 122.7}
{"angle": "C6-C11-C12", "value_degrees": 120.7}

NCc1ccc(O[N+](=O)[O-])cc1:

{"bond": "N1-C2", "length_angstrom": 1.460}
{"bond": "C2-C3", "length_angstrom": 1.508}
{"bond": "C3:C4", "length_angstrom": 1.393}
{"bond": "C4:C5", "length_angstrom": 1.390}
{"bond": "C5:C6", "length_angstrom": 1.383}
{"bond": "C6-O7", "length_angstrom": 1.395}
{"bond": "O7-N8", "length_angstrom": 1.446}
{"bond": "N8=O9", "length_angstrom": 1.194}
{"bond": "N8-O10", "length_angstrom": 1.199}
{"bond": "C6:C11", "length_angstrom": 1.386}
{"bond": "C11:C12", "length_angstrom": 1.388}
{"bond": "C12:C3", "length_angstrom": 1.396}
{"bond": "N1-H13", "length_angstrom": 1.012}
{"bond": "N1-H14", "length_angstrom": 1.010}
{"bond": "C2-H15", "length_angstrom": 1.092}
{"bond": "C2-H16", "length_angstrom": 1.095}
{"bond": "C4-H17", "length_angstrom": 1.082}
{"bond": "C5-H18", "length_angstrom": 1.080}
{"bond": "C11-H19", "length_angstrom": 1.080}
{"bond": "C12-H20", "length_angstrom": 1.080}

{"angle": "N1-C2-C3", "value_degrees": 111.1}
{"angle": "C2-C3-C4", "value_degrees": 120.3}
{"angle": "C2-C3-C12", "value_degrees": 120.5}
{"angle": "C4-C3-C12", "value_degrees": 119.2}
{"angle": "C3-C4-C5", "value_degrees": 120.9}
{"angle": "C4-C5-C6", "value_degrees": 118.7}
{"angle": "C5-C6-O7", "value_degrees": 118.8}
{"angle": "C5-C6-C11", "value_degrees": 121.8}
{"angle": "O7-C6-C11", "value_degrees": 119.4}
{"angle": "C6-O7-N8", "value_degrees": 113.0}
{"angle": "O7-N8-O9", "value_degrees": 111.9}
{"angle": "O7-N8-O10", "value_degrees": 117.2}
{"angle": "O9-N8-O10", "value_degrees": 130.9}
{"angle": "C6-C11-C12", "value_degrees": 119.0}